Geometry (computed, isolated molecules, Å, at the energy minimum):

36
C11H16N2O6S
O -0.7916 1.6278 -0.6353
C 0.3490 1.6778 -1.0859
C 1.1563 -0.1646 0.3744
O -2.7778 -0.4004 -3.0168
H 2.2333 0.9155 -1.0733
S -3.2070 -1.1541 -1.8753
H 0.1498 2.5237 -3.0096
O 2.1726 1.8869 2.5614
H 3.2502 0.1598 0.8984
H 0.4944 3.6845 -1.7354
C 0.3821 -1.4078 -0.0930
O -1.6089 -3.1931 -1.3102
O -3.8730 -0.4992 -0.7885
C 2.4327 0.6923 3.2853
C -4.1689 -2.5266 -2.4124
H 1.5840 -1.3185 2.9724
N 1.3113 0.8131 -0.6869
C 1.8026 -0.3972 2.4413
H 3.5109 0.5968 3.3959
H 1.9677 0.7377 4.2765
C -1.7241 -2.0053 -1.1925
C 2.4673 -0.5807 1.0590
H 0.6784 2.4830 1.3075
H -0.4117 -0.0124 1.9760
O 0.8065 -2.5282 0.0116
H 1.8021 2.6629 -2.3705
C 0.8240 1.7797 2.1209
C 0.7457 2.6974 -2.1160
H 2.8115 -1.5779 0.8056
H 0.1416 2.0406 2.9362
H -5.0769 -2.0852 -2.8176
H -1.1445 -0.1117 -0.6012
H -4.3912 -3.1607 -1.5603
N -0.8755 -1.1022 -0.6161
C 0.5995 0.3157 1.7504
H -3.6223 -3.0693 -3.1761

Structure: CC(=O)N[C@@]1(C(=O)NC(=O)S(C)(=O)=O)C[C@H]2COC[C@H]21

39
C13H18ClN3O2S2
H -1.9454 -1.4970 2.3714
H 1.0365 4.2214 -0.0470
C -1.6479 -1.9734 1.4410
H -0.0497 -1.3685 -3.9065
H 0.1507 -2.7111 -2.7541
H -0.3624 -2.3617 -0.6273
H -0.2539 -3.5595 0.8692
S 4.2641 2.9365 -0.7746
C -1.3120 -0.8372 0.4638
O -0.7228 0.3685 -2.1320
H -0.3280 1.2577 -0.5855
H -3.3713 -1.6679 -1.3849
S -3.1017 -2.8144 0.7201
Cl -3.3768 0.6280 1.4557
H 1.3352 2.8627 -1.1623
H -2.5764 0.4845 -0.7379
C 0.9508 2.1522 0.8565
C -3.5602 -1.4103 -0.3441
O 0.0744 0.0128 2.2626
H 0.3302 -2.4486 2.1344
H 1.3601 -1.4199 -2.8359
C 2.8740 2.9665 0.3718
H -4.6107 -1.1658 -0.2186
H 4.4981 4.2529 -0.7412
C -0.4202 -0.8003 -1.9007
C -0.5395 -2.9696 1.7409
C 1.4388 3.2164 -0.1361
H 3.1144 3.6108 1.2135
H 0.6992 2.5651 1.8311
H -0.8865 -3.6769 2.4924
C 2.5928 0.4826 0.0002
C 0.2969 -1.6452 -2.9156
C -0.3811 0.1884 1.1449
H 2.7845 1.3046 1.9090
C 2.4151 1.5893 0.9283
N -0.0868 1.2798 0.4025
C -2.6753 -0.2431 0.0598
N -0.6745 -1.4113 -0.7190
N 2.6674 -0.3991 -0.7453

Structure: CC(=O)N[C@@]1(C(=O)N[C@@H]2C[C@H](S)[C@@H]2C#N)[C@H](Cl)CS[C@H]1C

35
C10H17N2O5P
H 0.4952 1.5271 -1.5044
O 0.1532 0.4043 2.6873
C -0.1210 4.0232 -1.6709
H 2.5699 -2.2695 -1.5621
O 0.9396 -0.4613 -1.4191
H 0.2250 -4.4540 -1.5577
H -2.6744 -1.3288 -1.2077
H 0.0237 -2.7228 -1.9141
H -1.0411 4.5754 -1.8399
C 2.6872 -2.9309 -0.7079
O -2.2363 -0.5151 -0.9270
H 0.7347 2.2343 1.8970
C -1.4164 0.6455 0.9431
C -1.2382 0.6404 2.4620
H -1.9981 1.5083 0.6259
C -0.3118 3.1273 -0.4741
C -2.1133 -0.5816 0.4132
H -1.5133 1.6139 2.8695
P 1.1345 -3.1381 0.2349
C -0.0282 -3.4814 -1.1351
H 3.4608 -2.5460 -0.0449
H -1.0378 -3.5415 -0.7294
H 1.8538 0.8568 1.6535
H -1.7978 -0.1519 2.9489
H 0.6641 4.7417 -1.4419
C 0.6123 -0.4376 -0.2446
C 0.0413 0.8458 0.3920
H 2.9978 -3.9206 -1.0448
H 0.1522 3.4756 -2.5697
H 0.4699 -1.2933 1.5671
N 0.7107 -1.4927 0.6031
O -2.5319 -1.5038 1.0618
O -0.8380 3.5221 0.5573
C 0.8117 1.1654 1.6925
N 0.1600 1.8640 -0.6138

Structure: CC(=O)N[C@@]1(C(=O)NP(C)C)COC[C@@H]1C(=O)O

35
C10H17N2O5P
H -1.9377 -4.3629 0.6148
C 0.9059 0.5836 -0.1473
C 2.4402 2.3914 0.0277
H -2.3399 -2.6295 0.6661
C 2.1764 0.9984 0.6068
H 3.1192 0.5993 3.6173
H -3.3610 1.6255 0.7152
H 2.9637 0.3118 0.3071
P -0.5722 -3.1408 -0.9604
O 1.4380 -1.6336 0.6154
C 1.2790 1.1146 -1.5354
H -2.7017 -2.2677 -1.8303
H -2.7284 3.0949 -0.0134
H -0.8754 -0.7453 -1.3090
H -1.5844 -2.7421 -3.1296
H 1.8939 3.1578 0.5819
O 1.1702 1.3849 2.7685
O -1.7331 0.9236 -1.2799
C 0.7281 -0.9416 -0.0981
H 1.9415 0.3936 -2.0239
C -1.9629 -3.0069 -2.1434
H -2.4460 -3.9806 -2.2186
C 2.1051 0.9919 2.1072
H 0.4144 1.2997 -2.1633
C -2.4633 2.2245 0.5830
O 3.2388 0.5532 2.6595
C -1.4541 1.4150 -0.1884
N -0.2503 -1.4320 -0.8892
H -2.0944 2.5516 1.5519
C -1.5274 -3.3527 0.5893
H -0.8509 -3.2366 1.4344
N -0.2468 1.2864 0.4045
H -0.1446 1.5884 1.3638
O 1.9594 2.3440 -1.3105
H 3.5006 2.6382 0.0265

Structure: CC(=O)N[C@@]1(C(=O)NP(C)C)COC[C@H]1C(=O)O

41
C15H20FN3O2
H -4.6977 -0.5323 -2.0476
C 3.8941 -2.0462 2.4907
C -2.7907 -0.9837 -1.1205
C 2.8177 -2.8880 2.2486
H 0.8421 -3.0906 1.4076
H -0.2411 3.0753 -3.1809
H -2.9654 -1.8070 -0.4341
C 2.7110 -0.2584 1.4246
N -3.7924 1.2059 -1.4663
H 1.2772 2.1900 -3.2534
H -1.3359 1.4403 0.8328
C -3.0347 1.8775 -0.4003
C 1.6259 -1.1061 1.1798
H 5.9440 -0.3017 2.3137
H -2.7083 0.3665 1.1119
N -0.9483 0.4437 -1.7859
H -2.4233 2.6566 -0.8568
C 0.2016 2.0813 -3.1454
H 5.0119 1.0457 1.6554
H 2.6577 0.7720 1.0914
O 0.4459 1.9314 -0.7787
H -0.1908 1.4881 -3.9677
C -2.1390 0.8942 0.3465
F -4.8296 -0.3515 -0.0648
C -0.6198 -1.1284 0.1225
O -0.9141 -2.2918 0.3342
C 4.9903 0.2210 2.3653
H -2.5486 -1.4307 -2.0865
C -4.0640 -0.1595 -1.2463
H -3.7020 2.3570 0.3179
H -4.6341 1.7125 -1.6948
C -1.5966 -0.1705 -0.6140
H 2.8621 -3.9198 2.5685
C 3.8477 -0.7129 2.0799
H 0.6345 0.4457 0.2455
H 4.7746 -2.4211 2.9955
H 4.9005 0.6456 3.3659
C -0.0861 1.4841 -1.7921
C 1.6747 -2.4355 1.5957
N 0.5319 -0.5316 0.5092
H -1.3829 0.2329 -2.6668

Structure: CC(=O)N[C@@]1(C(=O)Nc2cccc(C)c2)CCN[C@H](F)C1

35
C11H16ClNO5Si
O 1.2220 3.1927 0.1958
H -0.8006 -3.2522 0.3587
H -2.3935 -0.5267 -3.5450
H 2.7736 -1.7885 1.4428
C -0.2838 1.3663 -0.1904
H 2.0357 -2.6827 0.0774
H -1.2973 3.0394 -1.4521
C -0.8659 -2.1893 0.1169
O 2.0483 0.7944 2.3941
C -1.4168 0.8565 -2.2807
H -0.6640 -2.0773 -0.9471
H 0.3854 0.0604 -1.6910
H 0.8642 -1.2750 3.6000
C -1.4381 -0.0080 -3.5082
H -1.3736 0.6331 -4.3842
Si 0.3649 -1.2719 1.1779
C 0.1027 0.6023 1.0765
H 3.3656 0.0035 -0.0185
C 0.2311 2.7895 -0.3511
C 2.6037 -0.7010 -0.3813
Cl -1.9223 2.4708 1.8010
H 0.6927 2.2819 2.4396
H -0.8616 -1.5266 3.3025
O 2.1701 -0.5896 -1.5149
O -0.5056 3.5428 -1.1566
C 2.1113 -1.7177 0.5825
C 0.1430 -1.7724 2.9540
C -1.3048 1.1271 0.8674
H -2.0821 0.4134 0.6409
N -0.4051 0.6290 -1.4109
H -1.8943 -1.8778 0.3052
C 1.0150 1.3170 2.0359
H -0.6269 -0.7315 -3.5248
O -2.2674 1.7186 -2.0707
H 0.2746 -2.8505 3.0587

Structure: CC(=O)N[C@@]1(C(=O)O)[C@H](Cl)[C@@]1(C=O)[Si](C)(C)CC=O